Proton affinities (calculated, gas phase, 298.15 K, machine-learned potential, ±0.019 eV)

NC(=O)CC=CS

ion formed,atom,proton affinity (eV)
NC(=[OH+])CC=CS,O,9.314
NC(=O)CC=C[SH2+],S,8.256

O=C(O)c1ccoc1

ion formed,atom,proton affinity (eV)
OC(=[OH+])c1ccoc1,O,8.460

COCC1CC1=O

ion formed,atom,proton affinity (eV)
C[OH+]CC1CC1=O,O,8.472
COCC1CC1=[OH+],O,8.339

CCC=NCS

ion formed,atom,proton affinity (eV)
CCC=[NH+]CS,N,9.640
CCC=NC[SH2+],S,8.317

CCc1cnc(F)s1

ion formed,atom,proton affinity (eV)
CCc1c[nH+]c(F)s1,N,9.148

S=CC1CO1

ion formed,atom,proton affinity (eV)
[SH+]=CC1CO1,S,8.416
S=CC1C[OH+]1,O,8.219

COCC(N)(O)[N+](=O)[O-]

ion formed,atom,proton affinity (eV)
COCC([NH3+])(O)[N+](=O)[O-],N,8.837
C[OH+]CC(N)(O)[N+](=O)[O-],O,8.373
COCC(N)([OH2+])[N+](=O)[O-],O,8.082